# Calculated reaction enthalpies from bond strengths (gas phase, 298.15 K, bond dissociation enthalpies in kcal/mol, machine-learned potential, ±0.5 kcal/mol)

C=CC(=C)C(=O)OC + O -> C=CC(=C)C(=O)O + CO; broken C-O in C=CC(=C)C(=O)OC 98.3, O-H in O 118.6; formed C-O in C=CC(=C)C(=O)O 107.4, O-H in CO 104.7; ΔH 216.9 - 212.1 = 4.8 kcal/mol